# Bond dissociation enthalpy by substituent, computed (isolated molecules, 298.15 K, ±0.02 eV)

substituent: molecule | product | bond dissociation enthalpy (eV)
H: O=C(NCBr)c1ccccc1 | O=[C]c1ccccc1 + [NH]CBr | 4.152
methyl: Cc1cccc(C(=O)NCBr)c1 | Cc1cccc([C]=O)c1 + [NH]CBr | 4.155
cyclopropyl: O=C(NCBr)c1cccc(C2CC2)c1 | O=[C]c1cccc(C2CC2)c1 + [NH]CBr | 4.160
hydroxymethyl: O=C(NCBr)c1cccc(CO)c1 | O=[C]c1cccc(CO)c1 + [NH]CBr | 4.162
bromo: O=C(NCBr)c1cccc(Br)c1 | O=[C]c1cccc(Br)c1 + [NH]CBr | 4.163
methylthio: CSc1cccc(C(=O)NCBr)c1 | CSc1cccc([C]=O)c1 + [NH]CBr | 4.164
fluoro: O=C(NCBr)c1cccc(F)c1 | O=[C]c1cccc(F)c1 + [NH]CBr | 4.165
ethynyl: C#Cc1cccc(C(=O)NCBr)c1 | C#Cc1cccc([C]=O)c1 + [NH]CBr | 4.167
hydroxy: O=C(NCBr)c1cccc(O)c1 | O=[C]c1cccc(O)c1 + [NH]CBr | 4.168
amino: Nc1cccc(C(=O)NCBr)c1 | Nc1cccc([C]=O)c1 + [NH]CBr | 4.169
phenyl: O=C(NCBr)c1cccc(-c2ccccc2)c1 | O=[C]c1cccc(-c2ccccc2)c1 + [NH]CBr | 4.171
aminomethyl: NCc1cccc(C(=O)NCBr)c1 | NCc1cccc([C]=O)c1 + [NH]CBr | 4.172
tert-butyl: CC(C)(C)c1cccc(C(=O)NCBr)c1 | CC(C)(C)c1cccc([C]=O)c1 + [NH]CBr | 4.172
trifluoromethyl: O=C(NCBr)c1cccc(C(F)(F)F)c1 | O=[C]c1cccc(C(F)(F)F)c1 + [NH]CBr | 4.174
methoxycarbonyl: COC(=O)c1cccc(C(=O)NCBr)c1 | COC(=O)c1cccc([C]=O)c1 + [NH]CBr | 4.182
formyl: O=Cc1cccc(C(=O)NCBr)c1 | O=[C]c1cccc(C=O)c1 + [NH]CBr | 4.183
benzyl: O=C(NCBr)c1cccc(Cc2ccccc2)c1 | O=[C]c1cccc(Cc2ccccc2)c1 + [NH]CBr | 4.189
nitro: O=C(NCBr)c1cccc([N+](=O)[O-])c1 | O=[C]c1cccc([N+](=O)[O-])c1 + [NH]CBr | 4.193
carboxy: O=C(O)c1cccc(C(=O)NCBr)c1 | O=[C]c1cccc(C(=O)O)c1 + [NH]CBr | 4.199
methylsulfonyl: CS(=O)(=O)c1cccc(C(=O)NCBr)c1 | CS(=O)(=O)c1cccc([C]=O)c1 + [NH]CBr | 4.212